Conformers, calculated (isolated molecules, atoms numbered as in the SMILES, hydrogens last, ±0.1 kcal/mol)

C=Cc1ncccc1CO

| conformer | shape | energy above the lowest (kcal/mol) |
| --- | --- | --- |
| 1 | C1-C2-C3-N4 5°; C7-C8-C9-O10 114°; C8-C9-O10-H19 -50° | 0.00 |
| 2 | C1-C2-C3-N4 0°; C7-C8-C9-O10 1°; C8-C9-O10-H19 -180° | 0.46 |
| 3 | C1-C2-C3-N4 -5°; C7-C8-C9-O10 7°; C8-C9-O10-H19 72° | 0.60 |
| 4 | C1-C2-C3-N4 -8°; C7-C8-C9-O10 -109°; C8-C9-O10-H19 -179° | 1.12 |
| 5 | C1-C2-C3-N4 -148°; C7-C8-C9-O10 -23°; C8-C9-O10-H19 -66° | 1.79 |

C=Cc1ncccc1OC

| conformer | shape | energy above the lowest (kcal/mol) |
| --- | --- | --- |
| 1 | C1-C2-C3-N4 0°; C7-C8-O9-C10 -1° | 0.00 |
| 2 | C1-C2-C3-N4 5°; C7-C8-O9-C10 -91° | 2.39 |
| 3 | C1-C2-C3-N4 -165°; C7-C8-O9-C10 -96° | 3.63 |

C=Cc1ncccc1S

| conformer | shape | energy above the lowest (kcal/mol) |
| --- | --- | --- |
| 1 | C1-C2-C3-N4 10°; C7-C8-S9-H16 -130° | 0.00 |
| 2 | C1-C2-C3-N4 150°; C7-C8-S9-H16 10° | 1.58 |
| 3 | C1-C2-C3-N4 143°; C7-C8-S9-H16 157° | 2.00 |

C=Cc1ncccc1SC

| conformer | shape | energy above the lowest (kcal/mol) |
| --- | --- | --- |
| 1 | C1-C2-C3-N4 -9°; C7-C8-S9-C10 109° | 0.00 |
| 2 | C1-C2-C3-N4 -162°; C7-C8-S9-C10 -115° | 2.91 |

CC(=O)Nc1cccnc1-c1ccccc1

| conformer | shape | energy above the lowest (kcal/mol) |
| --- | --- | --- |
| 1 | C1-C2-N4-C5 177°; C2-N4-C5-C6 -8°; N9-C10-C11-C12 131° | 0.00 |
| 2 | C1-C2-N4-C5 -10°; C2-N4-C5-C6 56°; N9-C10-C11-C12 40° | 3.42 |
| 3 | C1-C2-N4-C5 2°; C2-N4-C5-C6 -121°; N9-C10-C11-C12 38° | 3.67 |

CC(=O)Nc1cccnc1C(=O)O

| conformer | shape | energy above the lowest (kcal/mol) |
| --- | --- | --- |
| 1 | C1-C2-N4-C5 178°; C2-N4-C5-C6 0°; N9-C10-C11-O12 179°; C10-C11-O13-H21 0°; hydrogen bond N4-H···O12 1.85 Å; hydrogen bond O13-H···N9 1.91 Å | 0.00 |
| 2 | C1-C2-N4-C5 178°; C2-N4-C5-C6 1°; N9-C10-C11-O12 180°; C10-C11-O13-H21 180°; hydrogen bond N4-H···O12 1.82 Å | 5.58 |
| 3 | C1-C2-N4-C5 0°; C2-N4-C5-C6 0°; N9-C10-C11-O12 -180°; C10-C11-O13-H21 0°; hydrogen bond N4-H···O12 1.84 Å; hydrogen bond O13-H···N9 1.91 Å | 8.09 |